Distorted molecules, calculated positions (Å) and forces (eV/Å, ±0.009). Atoms in the order of the SMILES, hydrogens last

## C[Si](C)(C)c1cc[nH]c(=O)c1

Energy above the relaxed shape: 1.66 eV

atom x y z Fx Fy Fz
C1 2.24 -0.52 -1.25 -2.10 -0.83 -0.82
Si2 1.18 0.46 0.01 2.16 -1.38 -1.33
C3 1.77 0.10 1.68 3.11 4.51 1.78
C4 1.21 2.22 -0.43 -0.10 2.02 0.93
C5 -0.49 -0.18 -0.02 -3.83 -2.76 -1.16
C6 -1.43 0.40 0.90 -2.43 -0.93 -1.25
C7 -2.79 -0.01 0.80 0.84 -1.73 -0.29
N8 -3.18 -1.11 0.00 2.44 2.60 0.81
C9 -2.28 -1.71 -0.92 -5.87 -3.25 -0.72
O10 -2.78 -2.62 -1.65 1.34 1.62 1.06
C11 -1.00 -1.29 -0.88 4.34 4.78 2.83
H12 3.24 -0.19 -1.20 0.90 0.32 -0.21
H13 1.81 -0.43 -2.32 0.86 -0.06 1.71
H14 2.23 -1.62 -0.99 -0.01 1.00 -0.21
H15 1.32 0.75 2.46 -0.57 -0.56 -0.38
H16 2.87 0.52 1.91 -1.84 -0.92 -1.13
H17 1.83 -0.85 2.03 -0.28 -2.81 0.72
H18 0.81 2.34 -1.45 0.38 0.16 0.09
H19 2.24 2.68 -0.31 -1.22 -0.55 -0.41
H20 0.52 2.81 0.25 0.78 -0.61 -0.72
H21 -1.22 1.20 1.60 0.21 -0.01 -0.13
H22 -3.59 0.37 1.42 0.15 0.21 0.04
H23 -4.15 -1.40 0.00 0.12 -0.10 -0.24
H24 -0.29 -1.69 -1.54 0.63 -0.72 -0.94

## C[S@@](=O)CC(=S)c1ccncc1

Energy above the relaxed shape: 4.17 eV

atom x y z Fx Fy Fz
C1 1.35 -2.74 -0.83 3.40 2.91 2.79
S2 0.33 -2.46 0.74 -9.78 -12.75 -14.63
O3 0.99 -1.75 1.56 10.50 11.53 12.82
C4 -1.03 -1.55 -0.16 -2.43 -2.64 2.62
C5 -0.76 -0.36 -0.83 1.49 -0.33 -3.91
S6 -0.45 -0.57 -2.48 -0.38 0.83 0.84
C7 -0.52 0.84 -0.12 0.20 1.79 0.81
C8 -0.55 2.07 -0.70 -0.40 3.66 -5.85
C9 -0.34 3.34 -0.10 1.30 -7.86 5.37
N10 0.03 3.33 1.25 -1.53 -0.51 -1.72
C11 -0.04 2.12 1.87 1.47 2.53 1.41
C12 -0.25 0.90 1.23 -0.20 0.39 1.04
H13 0.84 -3.13 -1.64 -1.04 -0.84 -1.27
H14 1.74 -1.60 -1.11 -0.74 -2.96 0.57
H15 2.28 -3.39 -0.49 -1.90 1.33 -0.81
H16 -1.60 -2.34 -0.74 1.07 0.91 0.54
H17 -1.64 -1.37 0.75 -0.10 0.06 -0.29
H18 -0.67 2.19 -1.99 0.06 -0.82 3.91
H19 -0.43 4.18 -0.57 -0.29 4.97 -2.76
H20 0.24 2.29 3.00 -0.65 -1.18 -2.27
H21 -0.16 0.04 1.82 -0.05 -1.00 0.76